Bond dissociation enthalpy by substituent, calculated (isolated molecules, 298.15 K, machine-learned potential, ±2 kJ/mol):

substituent	molecule	product	bond dissociation enthalpy (kJ/mol)
vinyl	C=CCS(=O)(=O)NCOC(C)=O	C=C[CH]S(=O)(=O)NCOC(C)=O + [H]	361
amino	CC(=O)OCNS(=O)(=O)CN	CC(=O)OCNS(=O)(=O)[CH]N + [H]	377
phenyl	CC(=O)OCNS(=O)(=O)Cc1ccccc1	CC(=O)OCNS(=O)(=O)[CH]c1ccccc1 + [H]	377
ethynyl	C#CCS(=O)(=O)NCOC(C)=O	C#C[CH]S(=O)(=O)NCOC(C)=O + [H]	385
methylthio	CSCS(=O)(=O)NCOC(C)=O	CS[CH]S(=O)(=O)NCOC(C)=O + [H]	391
cyano	CC(=O)OCNS(=O)(=O)CC#N	CC(=O)OCNS(=O)(=O)[CH]C#N + [H]	403
hydroxy	CC(=O)OCNS(=O)(=O)CO	CC(=O)OCNS(=O)(=O)[CH]O + [H]	409
methoxycarbonyl	COC(=O)CS(=O)(=O)NCOC(C)=O	COC(=O)[CH]S(=O)(=O)NCOC(C)=O + [H]	410
formyl	CC(=O)OCNS(=O)(=O)CC=O	CC(=O)OCNS(=O)(=O)[CH]C=O + [H]	410
benzyl	CC(=O)OCNS(=O)(=O)CCc1ccccc1	CC(=O)OCNS(=O)(=O)[CH]Cc1ccccc1 + [H]	411
chloro	CC(=O)OCNS(=O)(=O)CCl	CC(=O)OCNS(=O)(=O)[CH]Cl + [H]	411
cyclopropyl	CC(=O)OCNS(=O)(=O)CC1CC1	CC(=O)OCNS(=O)(=O)[CH]C1CC1 + [H]	411
acetoxy	CC(=O)OCNS(=O)(=O)COC(C)=O	CC(=O)O[CH]S(=O)(=O)NCOC(C)=O + [H]	414
bromo	CC(=O)OCNS(=O)(=O)CBr	CC(=O)OCNS(=O)(=O)[CH]Br + [H]	415
carboxy	CC(=O)OCNS(=O)(=O)CC(=O)O	CC(=O)OCNS(=O)(=O)[CH]C(=O)O + [H]	416
carbamoyl	CC(=O)OCNS(=O)(=O)CC(N)=O	CC(=O)OCNS(=O)(=O)[CH]C(N)=O + [H]	416
methyl	CCS(=O)(=O)NCOC(C)=O	C[CH]S(=O)(=O)NCOC(C)=O + [H]	420
aminomethyl	CC(=O)OCNS(=O)(=O)CCN	CC(=O)OCNS(=O)(=O)[CH]CN + [H]	420
nitro	CC(=O)OCNS(=O)(=O)C[N+](=O)[O-]	CC(=O)OCNS(=O)(=O)[CH][N+](=O)[O-] + [H]	422
H	CC(=O)OCNS(C)(=O)=O	[CH2]S(=O)(=O)NCOC(C)=O + [H]	431

substituent	molecule	product	bond dissociation enthalpy (kJ/mol)
cyclopropyl	COP(=O)(O)OCC1CC1	CO[P](=O)OCC1CC1 + [OH]	516
dimethylamino	COP(=O)(O)OCN(C)C	CO[P](=O)OCN(C)C + [OH]	516
4-methoxyphenyl	COc1ccc(COP(=O)(O)OC)cc1	COc1ccc(CO[P](=O)OC)cc1 + [OH]	517
amino	COP(=O)(O)OCN	CO[P](=O)OCN + [OH]	518
phenoxy	COP(=O)(O)OCOc1ccccc1	CO[P](=O)OCOc1ccccc1 + [OH]	518
4-aminophenyl	COP(=O)(O)OCc1ccc(N)cc1	CO[P](=O)OCc1ccc(N)cc1 + [OH]	518
methoxy	COCOP(=O)(O)OC	COCO[P](=O)OC + [OH]	518
4-nitrophenyl	COP(=O)(O)OCc1ccc([N+](=O)[O-])cc1	CO[P](=O)OCc1ccc([N+](=O)[O-])cc1 + [OH]	519
trifluoromethyl	COP(=O)(O)OCC(F)(F)F	CO[P](=O)OCC(F)(F)F + [OH]	519
2-thienyl	COP(=O)(O)OCc1cccs1	CO[P](=O)OCc1cccs1 + [OH]	520
fluoromethyl	COP(=O)(O)OCCF	CO[P](=O)OCCF + [OH]	520
benzyl	COP(=O)(O)OCCc1ccccc1	CO[P](=O)OCCc1ccccc1 + [OH]	520
trifluoromethoxy	COP(=O)(O)OCOC(F)(F)F	CO[P](=O)OCOC(F)(F)F + [OH]	520
allyl	C=CCCOP(=O)(O)OC	C=CCCO[P](=O)OC + [OH]	522
difluoromethyl	COP(=O)(O)OCC(F)F	CO[P](=O)OCC(F)F + [OH]	522
acetamido	COP(=O)(O)OCNC(C)=O	CO[P](=O)OCNC(C)=O + [OH]	523
hydroxymethyl	COP(=O)(O)OCCO	CO[P](=O)OCCO + [OH]	526
nitro	COP(=O)(O)OC[N+](=O)[O-]	CO[P](=O)OC[N+](=O)[O-] + [OH]	528
acetyl	COP(=O)(O)OCC(C)=O	CO[P](=O)OCC(C)=O + [OH]	530
acetoxy	COP(=O)(O)OCOC(C)=O	CO[P](=O)OCOC(C)=O + [OH]	531

substituent	molecule	product	bond dissociation enthalpy (kJ/mol)
carboxymethyl	Cc1cccc(CCC(=O)O)c1	Cc1[c]c(CCC(=O)O)ccc1 + [H]	470
H	Cc1cccc(C)c1	Cc1[c]c(C)ccc1 + [H]	470
allyl	C=CCCc1cccc(C)c1	C=CCCc1[c]c(C)ccc1 + [H]	470
propargyl	C#CCCc1cccc(C)c1	C#CCCc1[c]c(C)ccc1 + [H]	470
phenyl	Cc1cccc(Cc2ccccc2)c1	Cc1[c]c(Cc2ccccc2)ccc1 + [H]	471
silyl	Cc1cccc(C[SiH3])c1	Cc1[c]c(C[SiH3])ccc1 + [H]	471
phenoxy	Cc1cccc(COc2ccccc2)c1	Cc1[c]c(COc2ccccc2)ccc1 + [H]	471
methoxy	COCc1cccc(C)c1	COCc1[c]c(C)ccc1 + [H]	471
fluoromethyl	Cc1cccc(CCF)c1	Cc1[c]c(CCF)ccc1 + [H]	471
benzyl	Cc1cccc(CCc2ccccc2)c1	Cc1[c]c(CCc2ccccc2)ccc1 + [H]	471
vinyl	C=CCc1cccc(C)c1	C=CCc1[c]c(C)ccc1 + [H]	471
hydroxy	Cc1cccc(CO)c1	Cc1[c]c(CO)ccc1 + [H]	472
chloro	Cc1cccc(CCl)c1	Cc1[c]c(CCl)ccc1 + [H]	473